Calculated electron affinities of radicals (isolated molecules, 298.15 K, machine-learned potential, ±2 kJ/mol)

radical: anion, electron affinity (kJ/mol)
- C=CCc1ccc(C[O])o1: C=CCc1ccc(C[O-])o1, 208.2
- [NH]Cc1cccc(B(O)O)c1: [NH-]Cc1cccc(B(O)O)c1, 123.0
- NCc1cccc(B([O])O)c1: NCc1cccc(B([O-])O)c1, 327.3